## Computed conformers (gas phase, atoms numbered as in the SMILES, hydrogens last, from a machine-learned potential, ±0.004 eV)

### CN(C)CN(C)C(=O)CCO

conformer  shape                                                                                                                             relative energy (eV)
1          C1-N2-C4-N5 -168°; N2-C4-N5-C6 62°; C4-N5-C7-O8 -3°; N5-C7-C9-C10 -176°; C7-C9-C10-O11 -63°; hydrogen bond O11-H···O8 2.05 Å      0.000
2          C1-N2-C4-N5 -169°; N2-C4-N5-C6 61°; C4-N5-C7-O8 173°; N5-C7-C9-C10 -176°; C7-C9-C10-O11 -63°; hydrogen bond O11-H···O8 2.06 Å     0.004
3          C1-N2-C4-N5 -176°; N2-C4-N5-C6 -105°; C4-N5-C7-O8 -177°; N5-C7-C9-C10 -172°; C7-C9-C10-O11 -64°; hydrogen bond O11-H···O8 2.05 Å  0.025
4          C1-N2-C4-N5 65°; N2-C4-N5-C6 -80°; C4-N5-C7-O8 -178°; N5-C7-C9-C10 -177°; C7-C9-C10-O11 -63°; hydrogen bond O11-H···O8 2.05 Å     0.057
5          C1-N2-C4-N5 -72°; N2-C4-N5-C6 94°; C4-N5-C7-O8 -2°; N5-C7-C9-C10 -175°; C7-C9-C10-O11 -63°; hydrogen bond O11-H···O8 2.05 Å       0.125

### CN(C)CN(C)C(=O)CCc1ccccc1

conformer  shape                                                                                         relative energy (eV)
1          C1-N2-C4-N5 -168°; N2-C4-N5-C6 70°; C4-N5-C7-O8 -173°; N5-C7-C9-C10 139°; C7-C9-C10-C11 -70°  0.000
2          C1-N2-C4-N5 -171°; N2-C4-N5-C6 59°; C4-N5-C7-O8 -9°; N5-C7-C9-C10 -144°; C7-C9-C10-C11 66°    0.010
3          C1-N2-C4-N5 -59°; N2-C4-N5-C6 111°; C4-N5-C7-O8 -174°; N5-C7-C9-C10 129°; C7-C9-C10-C11 -65°  0.017
4          C1-N2-C4-N5 -169°; N2-C4-N5-C6 62°; C4-N5-C7-O8 -5°; N5-C7-C9-C10 -178°; C7-C9-C10-C11 -180°  0.061
5          C1-N2-C4-N5 -62°; N2-C4-N5-C6 93°; C4-N5-C7-O8 6°; N5-C7-C9-C10 167°; C7-C9-C10-C11 -76°      0.078

### CN(C)CN(C)C(=O)CCl

conformer  shape                                                                      relative energy (eV)
1          C1-N2-C4-N5 -63°; N2-C4-N5-C6 111°; C4-N5-C7-O8 -178°; N5-C7-C9-Cl10 -81°  0.000
2          C1-N2-C4-N5 -170°; N2-C4-N5-C6 59°; C4-N5-C7-O8 -6°; N5-C7-C9-Cl10 -72°    0.004
3          C1-N2-C4-N5 -166°; N2-C4-N5-C6 72°; C4-N5-C7-O8 6°; N5-C7-C9-Cl10 66°      0.006
4          C1-N2-C4-N5 -167°; N2-C4-N5-C6 68°; C4-N5-C7-O8 -177°; N5-C7-C9-Cl10 -76°  0.015
5          C1-N2-C4-N5 67°; N2-C4-N5-C6 98°; C4-N5-C7-O8 9°; N5-C7-C9-Cl10 72°        0.048

### CN(C)CN(C)C(=O)CF

conformer  shape                                                                    relative energy (eV)
1          C1-N2-C4-N5 68°; N2-C4-N5-C6 58°; C4-N5-C7-O8 164°; N5-C7-C9-F10 -48°    0.000
2          C1-N2-C4-N5 69°; N2-C4-N5-C6 61°; C4-N5-C7-O8 -8°; N5-C7-C9-F10 -52°     0.003
3          C1-N2-C4-N5 66°; N2-C4-N5-C6 -114°; C4-N5-C7-O8 -168°; N5-C7-C9-F10 39°  0.022
4          C1-N2-C4-N5 66°; N2-C4-N5-C6 94°; C4-N5-C7-O8 9°; N5-C7-C9-F10 52°       0.041
5          C1-N2-C4-N5 -64°; N2-C4-N5-C6 -77°; C4-N5-C7-O8 -169°; N5-C7-C9-F10 50°  0.057

### CN(C)CN(C)C(=O)CO

conformer  shape                                                                                                                         relative energy (eV)
1          C1-N2-C4-N5 -71°; N2-C4-N5-C6 -70°; C4-N5-C7-O8 -4°; N5-C7-C9-O10 -177°; C7-C9-O10-H24 -3°; hydrogen bond O10-H···O8 1.93 Å   0.000
2          C1-N2-C4-N5 -167°; N2-C4-N5-C6 66°; C4-N5-C7-O8 -2°; N5-C7-C9-O10 179°; C7-C9-O10-H24 1°; hydrogen bond O10-H···O8 1.93 Å     0.007
3          C1-N2-C4-N5 -168°; N2-C4-N5-C6 64°; C4-N5-C7-O8 179°; N5-C7-C9-O10 180°; C7-C9-O10-H24 1°; hydrogen bond O10-H···O8 1.92 Å    0.012
4          C1-N2-C4-N5 -63°; N2-C4-N5-C6 107°; C4-N5-C7-O8 -178°; N5-C7-C9-O10 177°; C7-C9-O10-H24 3°; hydrogen bond O10-H···O8 1.95 Å   0.051
5          C1-N2-C4-N5 66°; N2-C4-N5-C6 -79°; C4-N5-C7-O8 -179°; N5-C7-C9-O10 -180°; C7-C9-O10-H24 -2°; hydrogen bond O10-H···O8 1.93 Å  0.068

### CN(C)CN(C)C(=O)COC(F)(F)F

conformer  shape                                                                                       relative energy (eV)
1          C1-N2-C4-N5 71°; N2-C4-N5-C6 69°; C4-N5-C7-O8 8°; N5-C7-C9-O10 46°; C7-C9-O10-C11 78°       0.000
2          C1-N2-C4-N5 -168°; N2-C4-N5-C6 59°; C4-N5-C7-O8 -5°; N5-C7-C9-O10 -50°; C7-C9-O10-C11 -85°  0.010
3          C1-N2-C4-N5 71°; N2-C4-N5-C6 63°; C4-N5-C7-O8 -164°; N5-C7-C9-O10 56°; C7-C9-O10-C11 -172°  0.014
4          C1-N2-C4-N5 61°; N2-C4-N5-C6 -90°; C4-N5-C7-O8 2°; N5-C7-C9-O10 46°; C7-C9-O10-C11 82°      0.030
5          C1-N2-C4-N5 70°; N2-C4-N5-C6 65°; C4-N5-C7-O8 175°; N5-C7-C9-O10 -56°; C7-C9-O10-C11 -73°   0.035